# Geometry, computed (gas phase, Å, at the energy minimum)

## CC(=O)CC(=O)OC(C)C, C7H12O3

Rotational constants (GHz): 2.176, 0.750, 0.732

22
C7H12O3
O -0.023 -0.753 0.443
H 0.825 1.699 -1.038
H -0.543 1.622 1.541
H 0.705 1.297 -2.740
H -0.083 -0.390 3.035
C -1.205 -0.392 1.204
H -1.819 -0.660 3.235
H -0.787 -1.958 2.621
C -1.410 1.105 1.130
H 2.164 2.130 -2.123
C 2.054 0.061 -1.619
C -0.178 -0.850 -0.885
O 3.246 -0.061 -1.471
H -1.568 1.424 0.102
C 1.403 1.386 -1.909
H -2.286 1.387 1.713
H -2.051 -0.908 0.753
C -0.956 -0.884 2.610
H 1.669 -1.944 -1.020
C 1.138 -1.157 -1.549
O -1.221 -0.680 -1.464
H 0.926 -1.474 -2.570

## O=C(Nc1cnoc1)c1cccc(C(F)(F)F)c1, C11H7F3N2O2

Rotational constants (GHz): 0.886, 0.184, 0.158

25
C11H7F3N2O2
C 0.344 4.051 -0.796
H -2.040 -3.575 1.120
N -0.197 1.631 -0.460
O -2.071 0.656 -1.263
C 0.725 -1.000 0.314
C 1.047 -2.213 0.911
H 0.573 1.545 0.177
C -1.034 0.567 -0.632
O -1.322 4.650 -2.005
C -0.603 -0.711 0.011
C -1.595 -1.650 0.292
F 2.622 -3.344 2.242
H 0.321 -4.078 1.679
C 0.058 -3.142 1.209
F 3.214 -1.444 1.413
C 2.486 -2.544 1.182
H -2.616 -1.413 0.029
C -1.266 -2.856 0.894
F 3.050 -3.171 0.141
H -2.365 2.866 -2.152
C -1.495 3.341 -1.743
H 1.267 4.154 -0.249
H 1.521 -0.312 0.065
C -0.464 2.898 -0.976
N -0.160 5.093 -1.402

## COC(=O)[C@H]1CC[C@@H]([C@H]2CO2)C1=O, C9H12O4

Rotational constants (GHz): 1.605, 0.469, 0.438

25
C9H12O4
H -1.788 -0.590 -0.431
O 1.890 0.503 0.488
H 0.005 -2.933 0.381
H 1.831 -1.883 -0.797
C -0.847 1.161 1.253
C 0.892 -1.333 -0.761
H -0.109 -0.653 2.102
H 1.736 0.461 -3.672
C 0.685 -0.668 -2.099
H -0.219 -0.075 -2.201
H -2.001 3.177 2.446
H -0.390 3.663 1.891
H -0.762 -2.697 -1.187
C -0.310 -2.180 -0.343
H -0.662 3.314 3.622
C 0.967 -0.248 0.309
C 1.817 -0.349 -2.960
C -0.346 -0.251 1.115
C -1.265 -1.179 0.322
C -0.934 3.053 2.606
O -0.566 1.675 2.453
O -1.405 1.765 0.371
H 2.815 -0.594 -2.621
O 0.977 -1.480 -3.235
H -2.011 -1.661 0.950

## COC(=O)[C@H]1CC[C@@H]([C@@H]2CO2)C1=O, C9H12O4

Rotational constants (GHz): 1.047, 0.810, 0.658

25
C9H12O4
C 1.009 0.402 0.883
C -1.392 0.761 0.340
H -1.632 3.221 -1.697
C 1.294 -1.043 0.467
C 0.082 -1.840 0.980
C 1.460 -1.156 -1.026
H 2.419 -0.332 -2.821
H -0.613 -2.011 0.158
O 1.796 1.311 0.828
C -1.956 2.243 -1.359
O -2.278 0.020 -0.001
H -0.458 1.282 2.182
H -1.645 -1.180 2.157
H -0.087 -1.006 2.981
H -3.008 2.256 -1.090
H 2.274 0.851 -1.413
H 2.222 -1.349 0.956
C -0.596 -0.933 2.019
H -1.785 1.491 -2.126
O 0.558 -0.352 -1.794
O -1.149 1.950 -0.212
H 1.555 -2.173 -1.394
C -0.404 0.471 1.459
C 1.968 -0.079 -1.870
H 0.365 -2.806 1.393